Calculated isomers (gas phase, 298.15 K, ±3 kJ/mol)

C16H19N7:

isomer: ΔH relative to the lowest isomer listed (kJ/mol)
CC[C@H]1c2ccccc2[C@@H]1CNc1nc2n[nH]nc2nc1NC: 0
C[C@H](c1cc2cccnc2cn1)[C@@H]1N[C@H]1C(C)(C)c1nn[nH]n1: 14
CCNN[C@H](Nc1nncc2cnccc12)n1ccc2c1CC2: 229
C#C[C@]1([C@H](C)CC#N)CCN[C@@H]([C@H](C#N)Nc2cnnnc2)C1: 249

C10H12O3:

CO[C@](O)(CC=O)c1ccccc1: 0
CC#CC[C@](O)(OC)c1ccco1: 198